Acidities, calculated (gas phase, 298.15 K, ±1.9 kJ/mol):

NCCCCCCCN

ion formed: atom | deprotonation enthalpy (kJ/mol)
[NH-]CCCCCCCN: N | 1633

O=C(O)CCCCCF

O=C([O-])CCCCCF: O | 1428
O=C(O)[CH-]CCCCF: C | 1523

O=CCCCCCC=O

O=C[CH-]CCCCC=O: C | 1490

O=CCCCCCCl

O=C[CH-]CCCCCl: C | 1507

O=CCCCCCS

O=CCCCCC[S-]: S | 1462
O=C[CH-]CCCCS: C | 1479

OCCCCCCCl

[O-]CCCCCCCl: O | 1542

OCCCCCCS

OCCCCCC[S-]: S | 1444

SCCCCCBr

[S-]CCCCCBr: S | 1460

SCCCCCCl

[S-]CCCCCCl: S | 1459

C#CCCCCC(N)=O

C#CCCCCC([NH-])=O: N | 1493
[C-]#CCCCCC(N)=O: C | 1528
C#CCCC[CH-]C(N)=O: C | 1545